## Geometry and vibrations, calculated (isolated molecules, Å, at the energy minimum)

### C=C[C@]12CSCN[C@]1(Cl)[C@@H](CN)CC[C@@H](C(N)=O)C2, C13H22ClN3OS

41
C=C[C@]12CSCN[C@]1(Cl)[C@@H](CN)CC[C@@H](C(N)=O)C2 C13H22ClN3OS
H -1.19 -1.27 1.52
N -4.28 0.57 0.07
H -1.85 0.30 1.87
H -2.30 -1.67 -1.82
H 0.27 -2.02 -2.11
H 2.44 -1.90 -2.16
C -1.25 -0.25 1.14
H 0.25 0.90 -1.30
N 2.90 -1.00 -2.15
H 1.49 0.17 -3.27
C -0.24 -1.08 -1.89
C 1.17 -0.27 0.19
H 3.08 -0.16 -0.32
H -1.92 0.67 -0.70
C 3.08 0.06 1.69
H -0.10 0.71 3.28
C 0.62 0.22 2.63
H -3.96 1.41 -0.36
H -1.95 2.29 1.25
S 2.21 0.98 2.97
H -1.38 -2.30 -0.49
H 1.04 2.31 0.57
O -3.89 -1.61 0.51
C -0.98 2.66 0.95
H -0.53 -0.66 -2.85
C 0.14 0.38 1.17
H 2.45 1.02 -2.05
C 0.09 1.87 0.85
C 0.75 -0.07 -1.29
C -1.52 -1.42 -1.11
H 3.12 -0.99 1.98
N 2.47 0.24 0.39
C -3.47 -0.53 0.15
H -5.26 0.44 0.25
Cl 1.18 -2.14 0.55
C 1.92 0.08 -2.26
H 3.55 -0.98 -2.93
H 0.66 -0.84 2.89
C -2.01 -0.29 -0.20
H 4.09 0.46 1.65
H -0.89 3.72 0.75

Vibrational wavenumbers, cm⁻¹: 26, 60, 78, 101, 115, 129, 152, 156, 173, 196, 219, 221, 228, 248, 256, 269, 276, 295, 307, 332, 345, 365, 383, 401, 431, 468, 498, 514, 538, 548, 581, 617, 634, 669, 705, 732, 745, 770, 778, 824, 832, 838, 859, 882, 900, 933, 938, 943, 960, 985, 1019, 1036, 1043, 1049, 1062, 1087, 1099, 1106, 1117, 1142, 1153, 1158, 1188, 1199, 1215, 1225, 1253, 1260, 1275, 1283, 1298, 1314, 1322, 1328, 1346, 1348, 1362, 1373, 1384, 1400, 1407, 1435, 1439, 1451, 1457, 1484, 1486, 1496, 1514, 1534, 1574, 1624, 1656, 1678, 1766, 3003, 3023, 3027, 3034, 3041, 3044, 3054, 3055, 3077, 3081, 3099, 3116, 3119, 3122, 3145, 3182, 3232, 3418, 3510, 3598, 3603, 3744
Zero-point energy: 922 kJ/mol
Entropy at 298.15 K (vibrations below 60 cm^-1 counted as 60): 584.8 J/(mol K)
Rotational constants (GHz): 0.439, 0.276, 0.220

### C=C[C@]12CSCN[C@@]1(Cl)[C@H](CN)CC[C@@H](C(N)=O)C2, C13H22ClN3OS

41
C=C[C@]12CSCN[C@@]1(Cl)[C@H](CN)CC[C@@H](C(N)=O)C2 C13H22ClN3OS
H 1.78 2.68 -1.07
C 0.23 -1.15 -1.26
N -1.78 1.58 0.04
H 2.31 -2.65 -1.65
C -0.04 -1.03 2.21
N 1.90 -2.39 -2.53
C 0.56 0.35 -1.36
C -1.11 -0.31 1.35
H 0.80 -1.60 -0.44
N -0.59 -1.97 3.18
H -1.52 -2.37 -1.45
H -1.15 -2.68 2.73
O 0.05 -1.67 -3.60
H -2.65 1.36 0.52
H 0.54 -0.30 2.76
S -0.43 3.38 -1.45
C 1.86 0.80 0.76
H -1.68 3.62 0.57
C -1.77 2.99 -0.31
C -1.26 -1.38 -1.08
H 3.77 -0.04 0.99
H -1.88 -0.03 2.08
H -2.85 -1.02 0.29
C -1.79 -1.26 0.36
H 2.97 -0.35 -0.65
H -1.78 -0.68 -1.72
H 1.52 0.48 -1.85
H -1.20 -1.48 3.83
H 2.20 -2.87 -3.36
H 0.65 -1.58 1.58
H -2.69 3.22 -0.83
H -0.18 0.80 -2.01
C 0.88 2.64 -0.46
H 1.05 3.25 0.43
C 2.91 0.10 0.34
C 0.64 1.16 -0.06
H -1.76 -2.25 0.82
Cl -0.43 2.13 2.34
H 1.89 1.23 1.75
C 0.69 -1.77 -2.57
C -0.68 1.06 0.77

Vibrational wavenumbers, cm⁻¹: 34, 54, 78, 92, 106, 120, 128, 139, 166, 185, 206, 240, 242, 249, 268, 290, 292, 300, 304, 329, 348, 368, 370, 383, 405, 449, 479, 507, 536, 550, 572, 587, 625, 658, 678, 715, 752, 762, 783, 794, 802, 826, 852, 857, 881, 919, 937, 943, 958, 985, 999, 1018, 1035, 1047, 1050, 1087, 1091, 1107, 1116, 1130, 1152, 1160, 1169, 1205, 1214, 1233, 1258, 1264, 1275, 1296, 1302, 1316, 1328, 1338, 1344, 1351, 1368, 1383, 1386, 1397, 1402, 1417, 1438, 1454, 1464, 1484, 1489, 1492, 1503, 1512, 1517, 1626, 1663, 1679, 1769, 3007, 3033, 3033, 3045, 3056, 3060, 3067, 3068, 3087, 3110, 3120, 3122, 3125, 3140, 3149, 3179, 3236, 3502, 3524, 3590, 3597, 3736
Zero-point energy: 921 kJ/mol
Entropy at 298.15 K (vibrations below 60 cm^-1 counted as 60): 590.4 J/(mol K)
Rotational constants (GHz): 0.385, 0.298, 0.234

### N[C@H](C(=O)NCCC(=O)O)c1ccccc1, C11H14N2O3

30
N[C@H](C(=O)NCCC(=O)O)c1ccccc1 C11H14N2O3
C 2.35 2.31 -1.41
O 3.96 0.88 -0.33
C -1.57 -1.18 0.42
H 1.82 2.00 -2.31
H 5.17 1.09 -2.24
H 1.99 2.40 0.71
H 1.51 0.11 0.50
H -3.01 -0.94 -1.14
H -2.30 -1.38 3.72
C 1.45 2.13 -0.20
H -0.37 -1.40 2.19
H 1.42 -2.07 -0.72
O 4.37 1.61 -2.41
C -3.95 -1.02 0.79
H 0.43 -2.80 0.34
C -0.02 0.30 -0.80
H 0.58 2.78 -0.30
H -0.75 -1.54 -1.51
H 2.61 3.36 -1.55
H -4.60 -1.13 2.83
C -1.37 -1.30 1.79
O -0.64 0.97 -1.61
N 0.99 0.77 -0.05
H -4.95 -0.91 0.39
C 3.62 1.52 -1.29
C -2.46 -1.28 2.66
C -0.40 -1.16 -0.54
C -3.75 -1.15 2.16
N 0.74 -1.90 0.00
C -2.86 -1.04 -0.08

Vibrational wavenumbers, cm⁻¹: 20, 29, 35, 47, 54, 97, 129, 181, 218, 237, 256, 290, 321, 369, 397, 410, 478, 498, 511, 544, 603, 618, 627, 628, 657, 673, 709, 741, 782, 814, 844, 862, 877, 907, 933, 961, 992, 1005, 1007, 1018, 1049, 1081, 1095, 1112, 1131, 1166, 1174, 1181, 1199, 1227, 1233, 1276, 1304, 1327, 1338, 1349, 1355, 1386, 1412, 1427, 1465, 1478, 1488, 1531, 1558, 1633, 1650, 1657, 1736, 1809, 3034, 3061, 3081, 3110, 3138, 3180, 3185, 3194, 3201, 3209, 3503, 3590, 3613, 3771
Zero-point energy: 646 kJ/mol
Entropy at 298.15 K (vibrations below 60 cm^-1 counted as 60): 523.8 J/(mol K)
Rotational constants (GHz): 1.367, 0.235, 0.227

### CP(C)[C@H](CO)c1cccc(NN)c1, C10H17N2OP

31
CP(C)[C@H](CO)c1cccc(NN)c1 C10H17N2OP
H 0.21 2.80 1.52
H 1.25 3.04 -0.82
H -1.99 3.41 0.91
C -0.69 2.20 1.67
H -1.50 -3.55 0.89
C -0.25 -1.25 0.30
H 0.88 -4.31 0.34
H 1.36 1.41 -1.52
N 0.27 -3.60 -0.04
H -1.58 -3.71 -0.74
C 1.99 -2.06 0.63
H -0.66 -0.10 -2.15
C 1.49 0.29 0.93
O -1.83 3.04 1.78
H 2.70 -2.87 0.65
H 0.83 2.80 -2.50
N -1.07 -4.00 0.09
H -1.29 -1.43 0.05
H 3.43 -0.58 1.20
C 2.40 -0.77 0.94
C 0.15 0.06 0.60
H -1.85 0.74 0.68
C -1.38 0.72 -2.23
P -0.97 2.08 -1.07
C 0.65 -2.31 0.31
C -0.86 1.17 0.55
C 0.79 2.34 -1.51
H -2.38 0.35 -2.02
H -0.59 1.69 2.63
H -1.37 1.11 -3.24
H 1.83 1.29 1.17

Vibrational wavenumbers, cm⁻¹: 32, 58, 81, 104, 115, 142, 171, 180, 207, 212, 235, 247, 265, 295, 318, 337, 367, 423, 439, 461, 474, 549, 592, 641, 663, 670, 707, 719, 735, 794, 809, 827, 871, 877, 888, 914, 927, 968, 984, 987, 993, 1011, 1071, 1097, 1111, 1160, 1181, 1192, 1206, 1263, 1281, 1314, 1316, 1326, 1329, 1333, 1361, 1385, 1429, 1460, 1464, 1468, 1477, 1481, 1512, 1522, 1541, 1637, 1654, 1693, 3001, 3027, 3030, 3034, 3095, 3117, 3121, 3123, 3124, 3172, 3183, 3189, 3204, 3449, 3563, 3596, 3768
Zero-point energy: 690 kJ/mol
Entropy at 298.15 K (vibrations below 60 cm^-1 counted as 60): 519.8 J/(mol K)
Rotational constants (GHz): 0.885, 0.368, 0.346

### NC[C@H]1CC[C@@H](O)C1=O, C6H11NO2

20
NC[C@H]1CC[C@@H](O)C1=O C6H11NO2
H -1.23 -1.45 1.37
O -2.13 0.21 -0.50
H 0.92 -1.49 -0.74
N -0.39 -1.10 1.82
C -0.13 0.04 -1.81
C 1.38 0.49 0.00
H -1.73 -0.82 -2.38
H -0.40 -1.48 2.76
H 1.93 1.36 -0.36
O -0.81 -0.85 -2.65
H -1.40 0.77 2.13
H 1.95 0.04 0.80
H 0.12 0.97 -2.34
C -0.02 0.92 0.50
C -0.95 0.42 -0.59
H 1.97 -0.58 -1.84
C 1.13 -0.50 -1.15
C -0.42 0.36 1.85
H -0.11 2.01 0.54
H 0.31 0.70 2.59

Vibrational wavenumbers, cm⁻¹: 59, 103, 167, 202, 258, 274, 301, 360, 379, 490, 525, 584, 610, 708, 775, 839, 891, 902, 934, 972, 1001, 1045, 1063, 1103, 1142, 1156, 1181, 1197, 1225, 1273, 1284, 1313, 1330, 1349, 1366, 1386, 1420, 1422, 1489, 1505, 1510, 1665, 1792, 2963, 3018, 3048, 3064, 3070, 3087, 3119, 3134, 3509, 3596, 3742
Zero-point energy: 454 kJ/mol
Entropy at 298.15 K (vibrations below 60 cm^-1 counted as 60): 388.0 J/(mol K)
Rotational constants (GHz): 2.447, 1.414, 1.150